**Electron affinities of radicals (calculated, isolated molecules, 298.15 K, ±0.5 kcal/mol)**

radical: anion; electron affinity (kcal/mol)
- [NH]c1ccc(-c2cc[nH]n2)cc1: [NH-]c1ccc(-c2cc[nH]n2)cc1; 38.9
- Nc1ccc(C2=N[N]C=C2)cc1: Nc1ccc(-c2cc[n-]n2)cc1; 61.8